Bond lengths and angles of CP(C)C[P@@H]OC(F)(F)F (calculated, gas phase, atoms numbered as in the SMILES, hydrogens last)

bond: length (Å)
C1-P2: 1.835
P2-C3: 1.838
P2-C4: 1.849
C4-P5: 1.826
P5-O6: 1.697
O6-C7: 1.338
C7-F8: 1.324
C7-F9: 1.332
C7-F10: 1.341

angle: value (degrees)
C1-P2-C3: 98.3
C1-P2-C4: 100.8
C3-P2-C4: 97.9
P2-C4-P5: 117.9
C4-P5-O6: 100.7
P5-O6-C7: 118.4
O6-C7-F8: 108.8
O6-C7-F9: 112.9
O6-C7-F10: 112.1
F8-C7-F9: 108.1
F8-C7-F10: 107.9
F9-C7-F10: 106.9